Computed conformers of C#CN1C[C@](Cl)(C(C)=O)CCC[C@H](S(C)(=O)=O)[C@@H]1C(=O)OC (gas phase, atoms numbered as in the SMILES, hydrogens last, ±0.1 kcal/mol):

conformer	shape	relative energy (kcal/mol)
1	C4-C5-C7-C8 43°; C12-C13-S14-C15 62°; C13-C18-C19-O20 -68°; C18-C19-O21-C22 -173°	0.00
2	C4-C5-C7-C8 -174°; C12-C13-S14-C15 156°; C13-C18-C19-O20 -40°; C18-C19-O21-C22 -180°	1.35
3	C4-C5-C7-C8 70°; C12-C13-S14-C15 -45°; C13-C18-C19-O20 16°; C18-C19-O21-C22 -175°	1.91
4	C4-C5-C7-C8 175°; C12-C13-S14-C15 85°; C13-C18-C19-O20 -148°; C18-C19-O21-C22 176°	2.18